**Bond strengths, calculated (gas phase, 298.15 K, from a machine-learned potential, ±0.5 kcal/mol)**

N#Cc1cnc(CN)cn1

| bond | radicals formed | bond dissociation enthalpy (kcal/mol) |
| --- | --- | --- |
| C-C | [C]#N + NCc1cn[c]cn1 | 125.5 |
| C-C | N#Cc1cn[c]cn1 + [CH2]N | 94.0 |
| C-N | [CH2]c1cnc(C#N)cn1 + [NH2] | 73.6 |
| C-H | N#Cc1[c]nc(CN)cn1 + [H] | 108.4 |
| C-H | N#Cc1cnc([CH]N)cn1 + [H] | 72.3 |
| N-H | N#Cc1cnc(C[NH])cn1 + [H] | 100.0 |
| C-H | N#Cc1cnc(CN)[c]n1 + [H] | 107.9 |

CC(=O)CC(=O)CBr

| bond | radicals formed | bond dissociation enthalpy (kcal/mol) |
| --- | --- | --- |
| C-C | [CH3] + O=[C]CC(=O)CBr | 85.6 |
| C-C | C[C]=O + [CH2]C(=O)CBr | 77.0 |
| C-C | [CH2]C(C)=O + O=[C]CBr | 77.1 |
| C-C | CC(=O)C[C]=O + [CH2]Br | 82.3 |
| C-Br | [CH2]C(=O)CC(C)=O + [Br] | 62.7 |
| C-H | [CH2]C(=O)CC(=O)CBr + [H] | 96.6 |
| C-H | CC(=O)[CH]C(=O)CBr + [H] | 92.1 |
| C-H | CC(=O)CC(=O)[CH]Br + [H] | 91.8 |

C#Cc1cc(C=C)oc1C(C)(C)C

| bond | radicals formed | bond dissociation enthalpy (kcal/mol) |
| --- | --- | --- |
| C-C | [C]#C + C=Cc1c[c]c(C(C)(C)C)o1 | 146.0 |
| C-C | C#Cc1c[c]oc1C(C)(C)C + [CH]=C | 126.4 |
| C-C | C#Cc1[c]oc(C=C)c1 + C[C](C)C | 110.3 |
| C-C | C#Cc1cc(C=C)oc1[C](C)C + [CH3] | 69.2 |
| C-H | [C]#Cc1cc(C=C)oc1C(C)(C)C + [H] | 125.8 |
| C-H | C#Cc1[c]c(C=C)oc1C(C)(C)C + [H] | 120.8 |
| C-H | C#Cc1cc([C]=C)oc1C(C)(C)C + [H] | 104.9 |
| C-H | [CH]=Cc1cc(C#C)c(C(C)(C)C)o1 + [H] | 112.8 |
| C-H | C#Cc1cc(C=C)oc1C([CH2])(C)C + [H] | 102.7 |